Enthalpies of homolysis, computed (isolated molecules, 298.15 K, ±0.5 kcal/mol):

C=C(C)CN(C)[N+](=O)[O-]:

bond,radicals formed,enthalpy of homolysis (kcal/mol)
C-C,C=[C]CN(C)[N+](=O)[O-] + [CH3],101.3
C-C,C=[C]C + [CH2]N(C)[N+](=O)[O-],91.6
C-N,[CH2]C(=C)C + C[N][N+](=O)[O-],72.4
C-N,C=C(C)C[N][N+](=O)[O-] + [CH3],84.9
C-H,[CH]=C(C)CN(C)[N+](=O)[O-] + [H],112.1
C-H,[CH2]C(=C)CN(C)[N+](=O)[O-] + [H],89.4
C-H,C=C(C)[CH]N(C)[N+](=O)[O-] + [H],85.4
C-H,[CH2]N(CC(=C)C)[N+](=O)[O-] + [H],93.6
N-N,C=C(C)C[N]C + O=[N+][O-],47.9

C=CCCN(C)[N+](=O)[O-]:

bond,radicals formed,enthalpy of homolysis (kcal/mol)
C-C,[CH]=C + [CH2]CN(C)[N+](=O)[O-],101.6
C-C,[CH2]C=C + [CH2]N(C)[N+](=O)[O-],68.2
C-N,[CH2]CC=C + C[N][N+](=O)[O-],85.9
C-N,C=CCC[N][N+](=O)[O-] + [CH3],85.1
C-H,[CH]=CCCN(C)[N+](=O)[O-] + [H],111.0
C-H,C=[C]CCN(C)[N+](=O)[O-] + [H],107.9
C-H,C=C[CH]CN(C)[N+](=O)[O-] + [H],86.3
C-H,C=CC[CH]N(C)[N+](=O)[O-] + [H],93.8
C-H,[CH2]N(CCC=C)[N+](=O)[O-] + [H],93.0
N-N,C=CCC[N]C + O=[N+][O-],47.6

CC#CCN(C)[N+](=O)[O-]:

bond,radicals formed,enthalpy of homolysis (kcal/mol)
C-C,[CH3] + [C]#CCN(C)[N+](=O)[O-],126.6
C-C,[C]#CC + [CH2]N(C)[N+](=O)[O-],115.4
C-N,[CH2]C#CC + C[N][N+](=O)[O-],72.2
C-N,CC#CC[N][N+](=O)[O-] + [CH3],86.2
C-H,[CH2]C#CCN(C)[N+](=O)[O-] + [H],91.6
C-H,CC#C[CH]N(C)[N+](=O)[O-] + [H],82.9
C-H,[CH2]N(CC#CC)[N+](=O)[O-] + [H],95.1
N-N,CC#CC[N]C + O=[N+][O-],48.2